Proton affinities of CCCOC(=O)C(O)c1ccccc1, computed (isolated molecules, 298.15 K, ±2 kJ/mol)

ion formed: atom | proton affinity (kJ/mol)
CCCOC(=[OH+])C(O)c1ccccc1: O | 865.4
CCC[OH+]C(=O)C(O)c1ccccc1: O | 789.2